Deprotonation enthalpies, computed (gas phase, 298.15 K, ±1.8 kJ/mol):

**C#Cn1nccn1**

| ion formed | atom | deprotonation enthalpy (kJ/mol) |
| --- | --- | --- |
| [C-]#Cn1nccn1 | C | 1517.8 |

**C#Cn1ncnn1**

| ion formed | atom | deprotonation enthalpy (kJ/mol) |
| --- | --- | --- |
| [C-]#Cn1ncnn1 | C | 1483.7 |